## Reaction energies, computed (gas phase, 298.15 K, machine-learned potential, ±0.6 kcal/mol)

reaction: type | reaction enthalpy (kcal/mol)
- OB(O)CBc1ccc(Cl)cc1 + chlorine (ClCl) = OB(O)CBc1ccc(Cl)cc1Cl + hydrogen chloride (Cl): chlorination of the aromatic ring | -27.7
- OB(O)CBc1ccc(Cl)cc1 + chlorine (ClCl) = OB(O)CBc1ccc(Cl)c(Cl)c1 + hydrogen chloride (Cl): chlorination of the aromatic ring | -27.2
- OB(O)CBc1ccc(Cl)cc1 + nitric acid (O[N+](=O)[O-]) = O=[N+]([O-])c1cc(BCB(O)O)ccc1Cl + water (O): nitration of the aromatic ring with nitric acid | -23.4
- OB(O)CBc1ccc(Cl)cc1 + chlorine (ClCl) = OB(O)C(Cl)Bc1ccc(Cl)cc1 + hydrogen chloride (Cl): chlorination of a saturated carbon | -27.3
- OB(O)CBc1ccncc1 + chlorine (ClCl) = OB(O)CBc1ccnc(Cl)c1 + hydrogen chloride (Cl): chlorination of the aromatic ring | -30.9
- OB(O)CBc1ccncc1 + chlorine (ClCl) = OB(O)C(Cl)Bc1ccncc1 + hydrogen chloride (Cl): chlorination of a saturated carbon | -27.0
- OB(O)CBc1ccncc1 + chlorine (ClCl) = OB(O)CBc1ccncc1Cl + hydrogen chloride (Cl): chlorination of the aromatic ring | -28.3
- OB(O)CBc1ccncc1 + nitric acid (O[N+](=O)[O-]) = O=[N+]([O-])c1cc(BCB(O)O)ccn1 + water (O): nitration of the aromatic ring with nitric acid | -28.9
- OBCC1CO1 + chlorine (ClCl) = OBC(Cl)C1CO1 + hydrogen chloride (Cl): chlorination of a saturated carbon | -29.3
- OBCC1CO1 + methane (C) = CBO + methyloxirane (CC1CO1): exchange of groups with methane | 0.7
- OBCC1CO1 + chlorine (ClCl) = OBCC1(Cl)CO1 + hydrogen chloride (Cl): chlorination of a saturated carbon | -33.9
- OBCC1CO1 + water (O) = OBCC(O)CO: opening of the epoxide with water | -25.3
- OCBC1CCC1 + chlorine (ClCl) = OCBC1(Cl)CCC1 + hydrogen chloride (Cl): chlorination of a saturated carbon | -33.6
- OCBC1CCC1 + chlorine (ClCl) = OCBC1CC(Cl)C1 + hydrogen chloride (Cl): chlorination of a saturated carbon | -32.5
- OCBC1CCC1 = O=CBC1CCC1 + hydrogen ([H][H]): loss of hydrogen from the alcohol | 22.3
- OCBC1CCC1 + hydrogen ([H][H]) = CCC(C)BCO: opening of the four-membered ring with hydrogen | -35.0
- OCBC1CCC1 + hydrogen ([H][H]) = CCCCBCO: opening of the four-membered ring with hydrogen | -36.7
- OCCBC1CCC1 = C=CBC1CCC1 + water (O): loss of water | 6.0
- OCCBC1CCC1 + methane (C) = CBC1CCC1 + ethanol (CCO): exchange of groups with methane | 1.0
- OCCBC1CCC1 + chlorine (ClCl) = OCCBC1(Cl)CCC1 + hydrogen chloride (Cl): chlorination of a saturated carbon | -34.6
- OCCBC1CCC1 + chlorine (ClCl) = OCCBC1CC(Cl)C1 + hydrogen chloride (Cl): chlorination of a saturated carbon | -33.6
- OCCBC1CCC1 + hydrogen ([H][H]) = CCC(C)BCCO: opening of the four-membered ring with hydrogen | -34.9
- OCCBC1CCC1 + hydrogen ([H][H]) = CCCCBCCO: opening of the four-membered ring with hydrogen | -35.4
- OCCBC1CCC1 + methane (C) = CCBC1CCC1 + methanol (CO): exchange of groups with methane | 6.2
- OCCBC1CCC1 = O=CCBC1CCC1 + hydrogen ([H][H]): loss of hydrogen from the alcohol | 14.3
- OCCBCC1CCC1 + methane (C) = CCBCC1CCC1 + methanol (CO): exchange of groups with methane | 6.5
- OCCBCC1CCC1 + hydrogen ([H][H]) = CCCCCBCCO: opening of the four-membered ring with hydrogen | -33.4
- OCCBCC1CCC1 + methane (C) = CBCCO + methylcyclobutane (CC1CCC1): exchange of groups with methane | 0.8
- OCCBCC1CCC1 + hydrogen ([H][H]) = CCC(C)CBCCO: opening of the four-membered ring with hydrogen | -35.1
- OCCBCC1CCC1 + chlorine (ClCl) = OC(Cl)CBCC1CCC1 + hydrogen chloride (Cl): chlorination of a saturated carbon | -35.2
- OCCBCC1CCC1 + chlorine (ClCl) = OCC(Cl)BCC1CCC1 + hydrogen chloride (Cl): chlorination of a saturated carbon | -30.8
- OCCBCC1CCC1 = O=CCBCC1CCC1 + hydrogen ([H][H]): loss of hydrogen from the alcohol | 14.8
- OCCBCC1CCC1 = C=CBCC1CCC1 + water (O): loss of water | 6.2
- OCCBCCl = O=CCBCCl + hydrogen ([H][H]): loss of hydrogen from the alcohol | 15.8
- OCCBCCl = C=CBCCl + water (O): loss of water | 7.4
- OCCBCCl + methane (C) = CCBCCl + methanol (CO): exchange of groups with methane | 6.4
- OCCBCCl + chlorine (ClCl) = OCCBC(Cl)Cl + hydrogen chloride (Cl): chlorination of a saturated carbon | -26.1
- OCCBCCl + water (O) = OCBCCO + hydrogen chloride (Cl): exchange of chlorine for hydroxyl | 8.1
- OCCBCCl + chlorine (ClCl) = OC(Cl)CBCCl + hydrogen chloride (Cl): chlorination of a saturated carbon | -34.9
- OCCBCOC(F)(F)F = C=CBCOC(F)(F)F + water (O): loss of water | 8.3
- OCCBCOC(F)(F)F + methane (C) = CCBCOC(F)(F)F + methanol (CO): exchange of groups with methane | 6.5
- OCCBCOC(F)(F)F = O=CCBCOC(F)(F)F + hydrogen ([H][H]): loss of hydrogen from the alcohol | 16.1
- OCCBCOC(F)(F)F + chlorine (ClCl) = OCCBC(Cl)OC(F)(F)F + hydrogen chloride (Cl): chlorination of a saturated carbon | -27.4
- OCCBCOC(F)(F)F + chlorine (ClCl) = OC(Cl)CBCOC(F)(F)F + hydrogen chloride (Cl): chlorination of a saturated carbon | -34.8